Calculated positions (Å), relaxed positions (Å), forces (kJ/mol/Å, ±0.9) and work on the way back, half of force times distance (kJ/mol), a distorted molecule. Atoms in the order of the SMILES, hydrogens last

**F[C@@H]1CCC=C1[C@@H]1CO1**

atom  x (Å)   y (Å)   z (Å)   x0 (Å)  y0 (Å)  z0 (Å)  Fx (kJ/mol/Å)  Fy (kJ/mol/Å)  Fz (kJ/mol/Å)  work (kJ/mol)
F1    -0.810  0.614   -1.685  -0.810  0.614   -1.685  24.5           5.8            -26.7          0.0
C2    -0.777  -0.311  -0.624  -0.777  -0.311  -0.624  -112.5         42.4           -18.3          0.0
C3    -2.064  -0.036  0.237   -1.962  -0.085  0.304   737.2          -399.8         497.3          64.1
C4    -1.440  0.823   1.429   -1.440  0.823   1.429   -81.4          20.5           -68.9          0.0
C5    0.047   0.621   1.352   0.047   0.621   1.352   -33.3          -17.0          -25.4          0.0
C6    0.418   -0.015  0.237   0.418   -0.015  0.237   -34.4          0.2            10.1           0.0
C7    1.793   -0.345  -0.166  1.793   -0.345  -0.166  -3.9           -3.4           -7.0           0.0
C8    2.180   -0.446  -1.576  2.180   -0.446  -1.576  2.7            0.5            1.2            0.0
O9    1.973   -1.624  -0.795  1.973   -1.624  -0.795  1.2            -0.9           0.6            0.0
H10   -0.755  -1.294  -1.089  -0.755  -1.294  -1.089  0.0            -2.5           1.3            0.0
H11   -2.266  -1.045  0.719   -2.266  -1.045  0.719   -32.4          112.9          -72.5          0.0
H12   -2.805  0.328   -0.246  -2.805  0.328   -0.246  -465.3         235.0          -307.4         0.0
H13   -1.844  0.547   2.403   -1.844  0.547   2.403   -4.5           -3.7           -6.0           0.0
H14   -1.693  1.872   1.264   -1.693  1.872   1.264   9.1            10.2           17.2           0.0
H15   0.733   0.978   2.108   0.733   0.978   2.108   -4.4           -1.0           3.2            0.0
H16   2.565   -0.099  0.553   2.565   -0.099  0.553   0.1            1.1            2.5            0.0
H17   3.210   -0.256  -1.850  3.210   -0.256  -1.850  -1.2           -0.7           0.3            0.0
H18   1.434   -0.262  -2.336  1.434   -0.262  -2.336  -1.5           0.2            -1.5           0.0

Sum of the work: 64.1 kJ/mol. Energy above the relaxed shape: 58.4 kJ/mol